Calculated electron affinities of radicals (isolated molecules, 298.15 K, ±2 kJ/mol)

| radical | anion | electron affinity (kJ/mol) |
| --- | --- | --- |
| [NH]Cc1ccc2ccc(F)cc2n1 | [NH-]Cc1ccc2ccc(F)cc2n1 | 135.7 |
| N#C[CH]C(=O)c1cccc(O)c1 | N#C[CH-]C(=O)c1cccc(O)c1 | 298.1 |
| N#CCC(=O)c1cccc([O])c1 | N#CCC(=O)c1cccc([O-])c1 | 291.6 |
| N#CC1=CC=C(Br)[N]1 | N#Cc1ccc(Br)[n-]1 | 326.0 |
| COCC[C](C(=O)O)c1ccc(C(F)(F)F)cc1 | COCC[C-](C(=O)O)c1ccc(C(F)(F)F)cc1 | 246.9 |
| COCCC(C([O])=O)c1ccc(C(F)(F)F)cc1 | COCCC(C(=O)[O-])c1ccc(C(F)(F)F)cc1 | 375.9 |
| [C]#CC1CC(C2CC2)C(=O)O1 | [C-]#CC1CC(C2CC2)C(=O)O1 | 342.1 |
| C#CC1C[C](C2CC2)C(=O)O1 | C#CC1C[C-](C2CC2)C(=O)O1 | 169.9 |
| [C]#CCC(C)OC(=O)Cc1cccs1 | [C-]#CCC(C)OC(=O)Cc1cccs1 | 302.6 |
| C#CCC(C)OC(=O)[CH]c1cccs1 | C#CCC(C)OC(=O)[CH-]c1cccs1 | 199.6 |